**Electron affinities of radicals, computed (isolated molecules, 298.15 K, machine-learned potential, ±0.5 kcal/mol)**

radical	anion	electron affinity (kcal/mol)
[O]CC1CCCNC1	[O-]CC1CCCNC1	45.2
OCC1CCC[N]C1	OCC1CCC[N-]C1	32.5
[O]CC1CCCNCC1	[O-]CC1CCCNCC1	45.1
OCC1CCC[N]CC1	OCC1CCC[N-]CC1	21.0
[O]CC1CCCOC1	[O-]CC1CCCOC1	47.1
[O]CC1CCCS1	[O-]CC1CCCS1	49.0
[O]CC1CCCSC1CSc1cccc2ccc3ccccc3c12	[O-]CC1CCCSC1CSc1cccc2ccc3ccccc3c12	60.2
[O]CC1CCOC(Br)C1	[O-]CC1CCOC(Br)C1	52.7
[O]CC1CNC(NO)C1	[O-]CC1CNC(NO)C1	60.4
OCC1C[N]C(NO)C1	OCC1C[N-]C(NO)C1	38.2
OCC1CNC([N]O)C1	OCC1CNC([N-]O)C1	19.8
[O]NC1CC(CO)CN1	[O-]NC1CC(CO)CN1	28.0